## Conformers (computed, gas phase, atoms numbered as in the SMILES, hydrogens last, machine-learned potential, ±0.1 kcal/mol)

### C=C[C@@]12CCCN[C@]1([C@@H](CO)NC(=O)c1ccccc1)CCC2

conformer: shape | relative energy (kcal/mol)
1: C1-C2-C3-C4 127°; N7-C8-C9-C10 -57°; C8-C9-C10-O11 71°; C9-C10-O11-H37 -54°; C8-C9-N12-C13 119°; C2 on C3 equatorial; C23 on C3 axial; C9 on C8 axial; C21 on C8 equatorial; hydrogen bond O11-H···N7 1.94 Å | 0.00
2: C1-C2-C3-C4 118°; N7-C8-C9-C10 -82°; C8-C9-C10-O11 59°; C9-C10-O11-H37 71°; C8-C9-N12-C13 140°; C2 on C3 axial; C23 on C3 equatorial; C9 on C8 equatorial; C21 on C8 axial; hydrogen bond N7-H···O11 2.28 Å; hydrogen bond N12-H···N7 2.13 Å | 0.99
3: C1-C2-C3-C4 125°; N7-C8-C9-C10 -159°; C8-C9-C10-O11 -138°; C9-C10-O11-H37 -57°; C8-C9-N12-C13 170°; C2 on C3 equatorial; C23 on C3 axial; C9 on C8 axial; C21 on C8 equatorial; hydrogen bond O11-H···O14 1.90 Å; hydrogen bond N12-H···N7 2.03 Å | 1.02
4: C1-C2-C3-C4 107°; N7-C8-C9-C10 -54°; C8-C9-C10-O11 73°; C9-C10-O11-H37 -61°; C8-C9-N12-C13 116°; C2 on C3 axial; C23 on C3 equatorial; C9 on C8 equatorial; C21 on C8 axial; hydrogen bond O11-H···N7 2.00 Å | 1.79
5: C1-C2-C3-C4 -9°; N7-C8-C9-C10 -156°; C8-C9-C10-O11 -146°; C9-C10-O11-H37 -51°; C8-C9-N12-C13 168°; C2 on C3 equatorial; C23 on C3 axial; C9 on C8 axial; C21 on C8 equatorial; hydrogen bond O11-H···O14 1.83 Å; hydrogen bond N12-H···N7 1.99 Å | 2.22

### C=C[C@@]12CCCN[C@]1([C@H](CO)NC(=O)c1ccccc1)CCC2

1: C1-C2-C3-C4 -2°; N7-C8-C9-C10 -38°; C8-C9-C10-O11 -43°; C9-C10-O11-H37 -66°; C8-C9-N12-C13 90°; C2 on C3 equatorial; C23 on C3 axial; C9 on C8 axial; C21 on C8 equatorial; hydrogen bond N7-H···O11 2.26 Å; hydrogen bond O11-H···O14 1.81 Å | 0.00
2: C1-C2-C3-C4 134°; N7-C8-C9-C10 -33°; C8-C9-C10-O11 -43°; C9-C10-O11-H37 -66°; C8-C9-N12-C13 90°; C2 on C3 equatorial; C23 on C3 axial; C9 on C8 axial; C21 on C8 equatorial; hydrogen bond N7-H···O11 2.17 Å; hydrogen bond O11-H···O14 1.79 Å | 1.85
3: C1-C2-C3-C4 -5°; N7-C8-C9-C10 -41°; C8-C9-C10-O11 -58°; C9-C10-O11-H37 -64°; C8-C9-N12-C13 -140°; C2 on C3 equatorial; C23 on C3 axial; C9 on C8 axial; C21 on C8 equatorial | 4.26
4: C1-C2-C3-C4 -1°; N7-C8-C9-C10 -57°; C8-C9-C10-O11 73°; C9-C10-O11-H37 73°; C8-C9-N12-C13 -144°; C2 on C3 equatorial; C23 on C3 axial; C9 on C8 axial; C21 on C8 equatorial; hydrogen bond N7-H···O11 2.24 Å | 5.62
5: C1-C2-C3-C4 134°; N7-C8-C9-C10 -45°; C8-C9-C10-O11 -176°; C9-C10-O11-H37 -169°; C8-C9-N12-C13 -124°; C2 on C3 equatorial; C23 on C3 axial; C9 on C8 axial; C21 on C8 equatorial | 6.54